**Bond strengths (computed, isolated molecules, 298.15 K, machine-learned potential, ±0.5 kcal/mol)**

**CC(=O)C1CC1CO**

bond  radicals formed          bond dissociation enthalpy (kcal/mol)
C-C   [CH3] + O=[C]C1CC1CO     85.3
C-O   [CH2]C1CC1C(C)=O + [OH]  90.9
C-H   CC(=O)C1CC1[CH]O + [H]   91.2
C-C   C[C]=O + OCC1[CH]C1      95.1
C-C   CC(=O)C1[CH]C1 + [CH2]O  96.4
C-H   [CH2]C(=O)C1CC1CO + [H]  96.4
C-H   CC(=O)[C]1CC1CO + [H]    102.4
O-H   CC(=O)C1CC1C[O] + [H]    104.5
C-H   CC(=O)C1C[C]1CO + [H]    105.1
C-H   CC(=O)C1[CH]C1CO + [H]   108.5

**CC(C)(C)c1ccc(C(N)=O)c(Cl)c1**

bond  radicals formed                         bond dissociation enthalpy (kcal/mol)
C-C   [CH3] + C[C](C)c1ccc(C(N)=O)c(Cl)c1     75.4
C-Cl  CC(C)(C)c1c[c]c(C(N)=O)cc1 + [Cl]       92.7
C-N   CC(C)(C)c1ccc([C]=O)c(Cl)c1 + [NH2]     97.8
C-C   C[C](C)C + NC(=O)c1cc[c]cc1Cl           99.7
C-C   CC(C)(C)c1cc[c]c(Cl)c1 + N[C]=O         100.6
C-H   [CH2]C(C)(C)c1ccc(C(N)=O)c(Cl)c1 + [H]  102.2
N-H   CC(C)(C)c1ccc(C([NH])=O)c(Cl)c1 + [H]   111.7
C-H   CC(C)(C)c1[c]cc(C(N)=O)c(Cl)c1 + [H]    112.2
C-H   CC(C)(C)c1[c]c(Cl)c(C(N)=O)cc1 + [H]    112.9
C-H   CC(C)(C)c1c[c]c(C(N)=O)c(Cl)c1 + [H]    113.8

**C#CCCc1cccc(C(C)=O)c1**

bond  radicals formed                   bond dissociation enthalpy (kcal/mol)
C-C   C#C[CH2] + [CH2]c1cccc(C(C)=O)c1  66.9
C-C   C#CCCc1cccc([C]=O)c1 + [CH3]      85.0
C-H   C#C[CH]Cc1cccc(C(C)=O)c1 + [H]    89.4
C-H   C#CC[CH]c1cccc(C(C)=O)c1 + [H]    89.8
C-H   C#CCCc1cccc(C([CH2])=O)c1 + [H]   96.7
C-C   C#CCCc1c[c]ccc1 + C[C]=O          97.9
C-C   C#CC[CH2] + CC(=O)c1c[c]ccc1      103.9
C-H   C#CCCc1[c]c(C(C)=O)ccc1 + [H]     111.9
C-H   C#CCCc1cc[c]c(C(C)=O)c1 + [H]     112.1
C-H   C#CCCc1[c]ccc(C(C)=O)c1 + [H]     112.6
C-H   C#CCCc1c[c]cc(C(C)=O)c1 + [H]     112.6
C-C   [C]#C + [CH2]Cc1cccc(C(C)=O)c1    125.5
C-H   [C]#CCCc1cccc(C(C)=O)c1 + [H]     133.2

**CC(=O)Oc1ccc(N(C)C)cc1**

bond  radicals formed                   bond dissociation enthalpy (kcal/mol)
C-N   C[N]c1ccc(OC(C)=O)cc1 + [CH3]     69.0
C-O   C[C]=O + CN(C)c1ccc([O])cc1       69.3
C-H   [CH2]N(C)c1ccc(OC(C)=O)cc1 + [H]  90.2
C-C   [CH3] + CN(C)c1ccc(O[C]=O)cc1     92.7
C-N   CC(=O)Oc1cc[c]cc1 + C[N]C         94.5
C-H   [CH2]C(=O)Oc1ccc(N(C)C)cc1 + [H]  98.5
C-O   CC([O])=O + CN(C)c1cc[c]cc1       100.5
C-H   CC(=O)Oc1c[c]c(N(C)C)cc1 + [H]    111.4
C-H   CC(=O)Oc1[c]cc(N(C)C)cc1 + [H]    113.6

**FCN1C=CNC=C1**

bond  radicals formed        bond dissociation enthalpy (kcal/mol)
C-N   [CH2]F + C1=CNC=C[N]1  55.1
N-H   FCN1C=C[N]C=C1 + [H]   64.8
C-H   F[CH]N1C=CNC=C1 + [H]  97.0
C-H   FCN1[C]=CNC=C1 + [H]   101.6
C-H   FCN1C=[C]NC=C1 + [H]   102.6
C-F   [F] + [CH2]N1C=CNC=C1  107.6

**O=[N+]([O-])c1cncc(O)c1**

bond  radicals formed                  bond dissociation enthalpy (kcal/mol)
C-N   O=[N+][O-] + Oc1c[c]cnc1         71.1
O-H   [O]c1cncc([N+](=O)[O-])c1 + [H]  90.8
C-H   O=[N+]([O-])c1cn[c]c(O)c1 + [H]  107.0
C-H   O=[N+]([O-])c1[c]ncc(O)c1 + [H]  110.4
C-O   O=[N+]([O-])c1c[c]cnc1 + [OH]    111.6
C-H   O=[N+]([O-])c1[c]c(O)cnc1 + [H]  116.1